Calculated positions (Å), relaxed molecules. Atoms in the order of the SMILES, hydrogens last

## C/C=C\C=N\C(C)C

C1: at (0.200, 1.776, -3.091)
C2: at (-0.980, 1.909, -2.182)
C3: at (-1.170, 1.307, -0.999)
C4: at (-0.244, 0.383, -0.359)
N5: at (-0.524, -0.144, 0.768)
C6: at (0.449, -1.065, 1.332)
C7: at (0.895, -0.534, 2.687)
C8: at (-0.203, -2.433, 1.467)
H9: at (0.634, 2.757, -3.290)
H10: at (0.979, 1.137, -2.688)
H11: at (-0.109, 1.368, -4.055)
H12: at (-1.767, 2.568, -2.533)
H13: at (-2.079, 1.494, -0.444)
H14: at (0.697, 0.149, -0.869)
H15: at (1.325, -1.149, 0.673)
H16: at (1.608, -1.217, 3.146)
H17: at (1.364, 0.443, 2.584)
H18: at (0.032, -0.433, 3.344)
H19: at (0.491, -3.144, 1.915)
H20: at (-1.086, -2.360, 2.101)
H21: at (-0.512, -2.813, 0.495)

## CS(=O)(=O)/C=C/[C@@H](O)CC(=O)O

C1: at (-2.461, 2.778, 0.495)
S2: at (-1.886, 2.125, -1.041)
O3: at (-2.811, 1.116, -1.466)
O4: at (-1.579, 3.232, -1.898)
C5: at (-0.376, 1.350, -0.604)
C6: at (-0.240, 0.037, -0.763)
C7: at (1.028, -0.700, -0.483)
O8: at (1.977, 0.194, 0.047)
C9: at (0.756, -1.859, 0.474)
C10: at (1.999, -2.663, 0.731)
O11: at (3.114, -2.345, 0.398)
O12: at (1.740, -3.797, 1.397)
H13: at (-2.660, 1.958, 1.179)
H14: at (-1.713, 3.458, 0.894)
H15: at (-3.377, 3.319, 0.266)
H16: at (0.425, 1.996, -0.273)
H17: at (-1.084, -0.537, -1.128)
H18: at (1.387, -1.119, -1.431)
H19: at (2.792, -0.310, 0.147)
H20: at (-0.017, -2.523, 0.087)
H21: at (0.401, -1.474, 1.432)
H22: at (2.588, -4.237, 1.540)

## CCC(=O)N(C)C

C1: at (0.949, 0.329, -2.529)
C2: at (0.956, 0.273, -1.012)
C3: at (-0.439, 0.048, -0.453)
O4: at (-1.407, -0.047, -1.191)
N5: at (-0.562, -0.019, 0.906)
C6: at (0.561, -0.132, 1.809)
C7: at (-1.855, -0.358, 1.465)
H8: at (0.298, 1.125, -2.882)
H9: at (0.578, -0.603, -2.948)
H10: at (1.956, 0.505, -2.902)
H11: at (1.358, 1.199, -0.597)
H12: at (1.612, -0.528, -0.662)
H13: at (0.816, -1.177, 2.012)
H14: at (0.302, 0.342, 2.755)
H15: at (1.436, 0.369, 1.411)
H16: at (-2.623, -0.118, 0.738)
H17: at (-1.915, -1.423, 1.705)
H18: at (-2.015, 0.214, 2.377)